Distorted molecules, calculated positions (Å) and forces (eV/Å, ±0.009). Atoms in the order of the SMILES, hydrogens last

CC(C)(C)/N=C\C=C/Cc1ccccc1

Energy above the relaxed shape: 0.170 eV

{"atoms": ["C", "C", "C", "C", "N", "C", "C", "C", "C", "C", "C", "C", "C", "C", "C", "H", "H", "H", "H", "H", "H", "H", "H", "H", "H", "H", "H", "H", "H", "H", "H", "H", "H", "H"],
 "positions": [[-0.394, -4.123, 1.866], [-0.895, -2.907, 1.088], [-1.937, -3.383, 0.077], [-1.48, -1.909, 2.087], [0.298, -2.363, 0.417], [0.29, -1.327, -0.331], [-0.799, -0.427, -0.724], [-0.627, 0.674, -1.476], [0.656, 1.211, -2.039], [1.091, 2.466, -1.315], [1.243, 3.671, -1.995], [1.652, 4.82, -1.322], [1.912, 4.773, 0.041], [1.76, 3.572, 0.729], [1.348, 2.43, 0.057], [0.045, -4.849, 1.182], [0.375, -3.821, 2.574], [-1.211, -4.599, 2.41], [-2.726, -3.93, 0.596], [-1.474, -4.057, -0.643], [-2.399, -2.567, -0.472], [-0.7, -1.568, 2.768], [-1.916, -1.036, 1.606], [-2.258, -2.394, 2.677], [1.265, -1.067, -0.736], [-1.799, -0.644, -0.386], [-1.501, 1.282, -1.679], [0.504, 1.45, -3.093], [1.451, 0.47, -1.993], [1.045, 3.712, -3.058], [1.765, 5.748, -1.865], [2.231, 5.662, 0.565], [1.98, 3.524, 1.897], [1.22, 1.501, 0.599]],
 "forces": [[-0.013, -0.002, -0.019], [0.001, -0.009, -0.008], [-0.009, -0.031, 0.018], [0.023, 0.045, -0.001], [0.004, -0.024, 0.017], [0.0, 0.032, -0.018], [0.022, -0.003, -0.007], [0.005, -0.012, 0.018], [-0.011, 0.033, -0.004], [-0.008, 0.01, -0.029], [0.004, 0.02, -0.017], [-0.02, -0.042, -0.032], [0.04, 0.034, 0.12], [0.483, -0.098, 2.554], [0.008, -0.058, 0.123], [0.0, 0.002, 0.001], [0.007, 0.002, 0.016], [0.004, 0.0, 0.002], [0.005, 0.006, -0.009], [0.001, 0.004, 0.006], [-0.005, 0.016, -0.013], [-0.016, -0.011, -0.011], [0.007, -0.013, 0.008], [-0.013, -0.01, 0.009], [0.004, 0.001, -0.003], [-0.015, 0.001, 0.005], [-0.008, 0.007, -0.003], [0.009, -0.008, 0.019], [0.008, -0.011, -0.002], [0.002, -0.002, 0.014], [0.003, -0.001, 0.015], [-0.004, 0.004, -0.003], [-0.519, 0.114, -2.752], [0.002, 0.008, -0.013]]}

O=C(O)N(O)O

Energy above the relaxed shape: 0.106 eV

{"atoms": ["O", "C", "O", "N", "O", "O", "H", "H", "H"],
 "positions": [[1.17, 1.003, -0.866], [0.726, 0.221, -0.053], [1.283, -0.019, 1.153], [-0.434, -0.592, -0.244], [-1.32, -0.289, 0.792], [-1.062, -0.286, -1.453], [2.047, 0.521, 1.254], [-1.696, -1.17, 1.039], [-0.762, 0.648, -1.672]],
 "forces": [[-0.643, -0.824, 0.407], [0.831, 0.74, 0.317], [-1.607, -0.934, -0.716], [0.281, 0.076, -0.339], [-0.677, -1.1, 0.813], [0.872, 1.393, -0.246], [0.891, 0.776, -0.149], [0.511, 1.161, -0.344], [-0.459, -1.29, 0.257]]}

[SiH3]OCc1ccco1

Energy above the relaxed shape: 2.083 eV

{"atoms": ["Si", "O", "C", "C", "C", "C", "C", "O", "H", "H", "H", "H", "H", "H", "H", "H"],
 "positions": [[0.873, -1.514, -1.877], [1.424, -1.376, -0.338], [0.401, -1.177, 0.535], [-0.095, 0.135, 0.79], [0.148, 1.325, 1.393], [-0.858, 2.23, 0.925], [-1.632, 1.517, 0.072], [-1.188, 0.236, -0.022], [-0.302, -2.41, -1.916], [1.986, -2.089, -2.646], [0.494, -0.212, -2.455], [-0.149, -1.979, 0.854], [1.232, -1.237, 1.675], [0.952, 1.533, 2.078], [-0.986, 3.264, 1.188], [-2.497, 1.758, -0.517]],
 "forces": [[0.283, -0.171, -1.08], [-0.071, -0.22, -2.33], [6.539, 0.628, 7.557], [-1.462, 0.5, -1.445], [0.328, -0.15, 0.138], [0.04, -0.123, 0.005], [-0.232, -0.148, -0.182], [-1.11, 1.562, -0.299], [0.027, 0.029, 0.062], [-0.006, -0.003, -0.05], [-0.011, 0.003, 0.042], [-2.012, -2.008, -0.358], [-2.287, 0.066, -2.12], [-0.019, -0.013, -0.011], [0.018, -0.013, 0.031], [-0.024, 0.057, 0.04]]}

O=P(O)(O)O[P@@](=O)(O)OCC1CCC1

Energy above the relaxed shape: 9.381 eV

{"atoms": ["O", "P", "O", "O", "O", "P", "O", "O", "O", "C", "C", "C", "C", "C", "H", "H", "H", "H", "H", "H", "H", "H", "H", "H", "H", "H"],
 "positions": [[1.545, -0.69, 3.961], [2.63, -0.209, 2.998], [3.029, 1.16, 3.541], [3.834, -0.858, 2.735], [1.754, 0.211, 1.474], [1.089, -1.116, 0.931], [2.058, -2.128, 0.714], [-0.127, -1.411, 1.758], [0.637, -0.552, -0.494], [-0.504, 0.469, -0.452], [-0.945, 0.655, -2.077], [-1.697, -0.612, -2.509], [-2.85, 0.245, -2.15], [-1.953, 1.635, -2.244], [2.644, 1.575, 4.162], [3.692, -1.625, 1.979], [0.174, -1.446, 2.664], [-1.202, 0.202, 0.008], [0.186, 1.441, -0.207], [-0.008, 0.777, -2.769], [-1.631, -0.741, -3.554], [-1.628, -1.51, -2.02], [-3.258, -0.014, -1.168], [-3.74, 0.159, -2.82], [-2.114, 2.34, -1.327], [-2.026, 2.028, -2.905]],
 "forces": [[2.02, -0.595, -2.589], [-13.705, 5.599, 3.497], [6.095, -2.859, -7.406], [7.55, -7.324, -5.109], [2.462, -0.683, 3.764], [0.277, 3.666, -4.651], [2.771, -2.888, 0.559], [-2.289, -0.513, 0.663], [-2.599, -0.135, 1.303], [14.5, 6.025, -11.051], [7.906, -3.002, 1.306], [0.039, 2.874, -0.329], [-4.042, 1.347, -0.756], [-1.972, -13.832, 26.986], [-4.709, 4.078, 6.763], [0.398, 2.103, 2.059], [-0.092, 0.011, 1.482], [-10.36, -3.844, 7.61], [-2.684, -2.011, 0.047], [-0.96, 0.112, 1.836], [0.19, -0.261, -1.174], [0.61, -1.964, 1.298], [0.35, 0.59, 0.082], [0.503, 0.33, 0.333], [0.317, -1.167, -1.67], [-2.576, 14.342, -24.853]]}

CSCC(=O)/C=C\C(C)(C)C

Energy above the relaxed shape: 0.319 eV

{"atoms": ["C", "S", "C", "C", "O", "C", "C", "C", "C", "C", "C", "H", "H", "H", "H", "H", "H", "H", "H", "H", "H", "H", "H", "H", "H", "H", "H"],
 "positions": [[-3.041, 0.519, 2.497], [-3.716, -0.04, 0.907], [-2.615, -1.429, 0.606], [-1.239, -0.935, 0.378], [-0.407, -1.034, 1.31], [-0.983, -0.271, -0.903], [0.155, 0.191, -1.439], [1.608, 0.3, -0.864], [2.494, 0.915, -1.935], [2.167, -1.077, -0.548], [1.656, 1.185, 0.385], [-3.635, 1.389, 2.728], [-3.135, -0.253, 3.227], [-1.982, 0.845, 2.386], [-2.684, -2.067, 1.437], [-3.012, -1.907, -0.328], [-1.862, -0.197, -1.528], [0.105, 0.639, -2.427], [2.16, 1.949, -2.227], [2.501, 0.292, -2.839], [3.503, 1.025, -1.571], [1.546, -1.59, 0.262], [2.143, -1.739, -1.39], [3.17, -0.994, -0.207], [1.038, 0.785, 1.203], [2.675, 1.301, 0.702], [1.267, 2.184, 0.124]],
 "forces": [[0.814, 0.627, -1.187], [-0.009, 0.356, 0.171], [-0.98, 0.14, -2.017], [2.05, 0.159, 2.0], [-1.252, 0.139, -1.568], [-0.148, -0.144, -0.439], [1.589, 0.525, 0.649], [-0.971, -0.292, -0.131], [-0.614, 1.005, -0.738], [-1.858, -0.921, 1.461], [-1.196, 0.373, -0.243], [-0.193, 0.169, 0.362], [-0.063, -0.379, 0.563], [-0.721, -0.365, 0.119], [0.161, -1.04, 0.923], [0.271, 0.237, 0.896], [-0.119, 0.036, -0.072], [-0.319, -0.136, -0.047], [0.139, -0.928, 0.244], [0.073, 0.158, 0.163], [0.407, -0.11, 0.11], [0.914, 0.795, -0.967], [0.047, -0.241, -0.683], [0.93, 0.072, 0.347], [0.359, 0.047, -0.342], [0.527, -0.004, 0.258], [0.164, -0.276, 0.168]]}

OB(O)[C@@H](O)[C@@H](O)CC1CCC1

Energy above the relaxed shape: 7.463 eV

{"atoms": ["O", "B", "O", "C", "O", "C", "O", "C", "C", "C", "C", "C", "H", "H", "H", "H", "H", "H", "H", "H", "H", "H", "H", "H", "H", "H", "H"],
 "positions": [[-0.233, 3.225, 1.601], [0.765, 2.879, 0.618], [2.185, 2.961, 1.335], [0.629, 2.249, -0.649], [1.921, 1.698, -1.171], [-0.423, 1.118, -0.75], [-0.36, 0.745, -2.033], [-0.114, -0.108, 0.255], [-1.106, -1.123, 0.314], [-0.865, -2.374, -0.75], [-0.106, -3.18, 0.107], [-0.966, -2.371, 1.244], [0.087, 3.69, 2.332], [2.511, 2.294, 0.71], [0.322, 2.954, -1.318], [1.71, 1.095, -1.834], [-1.33, 1.516, -0.486], [-0.969, -0.023, -2.058], [0.892, -0.686, 0.207], [-0.133, 0.462, 1.562], [-2.279, -0.837, 0.084], [-0.108, -1.883, -1.732], [-1.775, -2.689, -1.187], [-0.249, -4.237, -0.056], [1.11, -3.016, 0.391], [-0.165, -2.072, 2.117], [-1.678, -2.63, 1.72]],
 "forces": [[-0.013, -1.425, -4.742], [2.982, 2.638, 10.547], [-4.09, -0.739, -3.155], [0.913, -4.874, -3.24], [-0.394, 2.458, 2.868], [3.825, -0.735, 3.251], [-1.337, -2.166, -2.537], [2.128, 3.207, 3.873], [-5.472, -4.497, -2.818], [2.915, 7.015, -6.059], [2.076, -1.544, 4.867], [13.561, 4.875, -2.359], [1.17, 0.832, 1.474], [1.253, 0.224, 0.308], [-0.991, 2.026, -2.172], [-0.8, -1.438, -1.702], [-2.519, 0.883, 0.829], [0.715, 0.501, -0.772], [-1.219, 1.703, -0.283], [0.286, -1.438, -3.774], [2.859, -0.028, 1.107], [-2.259, -1.525, 1.974], [-0.713, -0.815, -0.111], [0.051, -0.379, 0.401], [-3.493, -0.04, -1.387], [-1.797, -0.631, -1.663], [-9.638, -4.083, 5.274]]}

C/C(Cl)=C/c1ccc([N+](=O)[O-])cc1

Energy above the relaxed shape: 0.596 eV

{"atoms": ["C", "C", "Cl", "C", "C", "C", "C", "C", "N", "O", "O", "C", "C", "H", "H", "H", "H", "H", "H", "H", "H"],
 "positions": [[-0.066, -0.989, 3.935], [0.35, -0.554, 2.569], [1.998, -0.017, 2.501], [-0.462, -0.54, 1.506], [-0.217, -0.126, 0.12], [1.013, -0.273, -0.532], [1.166, 0.122, -1.852], [-0.029, 0.72, -2.587], [0.241, 1.09, -3.915], [1.339, 0.937, -4.43], [-0.732, 1.57, -4.476], [-1.158, 0.812, -1.914], [-1.297, 0.405, -0.597], [0.068, -0.176, 4.647], [0.546, -1.825, 4.269], [-1.11, -1.293, 3.932], [-1.482, -0.844, 1.717], [1.852, -0.709, -0.013], [2.107, 0.012, -2.368], [-1.981, 1.231, -2.47], [-2.256, 0.505, -0.109]],
 "forces": [[-0.011, 0.02, -0.021], [0.021, -0.016, 0.041], [0.012, 0.006, -0.004], [-0.075, -0.002, -0.036], [-0.718, 0.211, 0.002], [0.331, 0.225, -0.911], [-2.448, 1.007, -0.835], [7.085, -3.017, 2.903], [-0.955, 0.666, -1.164], [-0.017, -0.11, 0.352], [-0.318, 0.403, -0.91], [-2.954, 0.891, -0.167], [0.47, -0.359, 0.654], [0.001, -0.005, -0.001], [0.01, -0.006, -0.001], [0.001, -0.001, 0.001], [0.026, 0.011, -0.003], [0.017, -0.005, -0.019], [-0.08, 0.031, -0.058], [-0.402, 0.041, 0.22], [0.006, 0.011, -0.046]]}

CC(=O)[C@@H]1CCC=C1c1ccccc1

Energy above the relaxed shape: 0.490 eV

{"atoms": ["C", "C", "O", "C", "C", "C", "C", "C", "C", "C", "C", "C", "C", "C", "H", "H", "H", "H", "H", "H", "H", "H", "H", "H", "H", "H", "H", "H"],
 "positions": [[-0.039, 1.251, -2.274], [0.459, -0.144, -2.119], [1.417, -0.552, -2.761], [-0.328, -1.018, -1.16], [-1.721, -1.371, -1.709], [-2.722, -0.486, -0.897], [-1.947, -0.055, 0.296], [-0.607, -0.324, 0.165], [0.421, -0.011, 1.11], [0.171, 0.545, 2.391], [1.194, 0.827, 3.226], [2.541, 0.589, 2.911], [2.778, -0.029, 1.688], [1.796, -0.327, 0.815], [0.474, 1.73, -3.166], [0.223, 1.815, -1.396], [-1.075, 1.309, -2.428], [0.259, -1.959, -1.035], [-1.934, -2.364, -1.52], [-1.836, -1.183, -2.833], [-3.058, 0.383, -1.509], [-3.634, -1.027, -0.613], [-2.399, 0.463, 1.14], [-0.827, 0.762, 2.634], [0.96, 1.292, 4.176], [3.31, 0.855, 3.619], [3.829, -0.223, 1.429], [2.05, -0.766, -0.149]],
 "forces": [[2.024, 0.942, -1.621], [0.447, -0.391, -0.697], [-0.654, 0.067, 0.646], [0.769, -0.946, 0.228], [-0.518, 2.829, -1.395], [-0.468, 0.065, -0.702], [1.471, -0.063, -0.125], [-2.158, -0.04, -0.336], [2.286, -0.299, 0.966], [0.01, -0.807, -2.416], [1.319, 0.786, 1.631], [-1.349, -0.254, -0.199], [2.837, 0.54, 1.184], [-2.685, -0.03, -1.28], [-0.544, -0.616, 1.112], [0.012, 0.29, 0.451], [-1.499, -0.035, -0.011], [-0.269, 0.723, 0.026], [-0.297, -2.094, 0.284], [0.288, -0.33, 1.531], [0.155, -0.4, 0.45], [0.21, 0.047, -0.181], [0.133, -0.141, -0.217], [-1.033, 0.283, 0.536], [0.039, -0.046, 0.03], [0.151, -0.07, -0.139], [-0.598, -0.06, -0.029], [-0.079, 0.051, 0.272]]}